## Geometry of CN(C)CC#CCC1CC1, C9H15N (computed, isolated molecules, Å, at the energy minimum)

Rotational constants (GHz): 2.186, 0.737, 0.653

25
C9H15N
C -1.6420 0.1968 -2.2047
N -0.3840 0.9042 -2.3631
H 0.6127 -2.8607 1.3545
H -0.3118 1.6321 -0.3581
H -1.0933 2.6852 -1.5540
C -0.2746 1.9846 -1.3985
H 0.6540 -0.7437 -3.0756
H -1.7506 -0.2597 -1.2108
H 1.0592 0.8917 1.6671
C 0.5928 0.4277 2.5238
C -0.7369 -0.2433 2.2965
C 0.4948 -1.0682 2.5206
H -1.1340 -0.2136 1.2924
H 0.5728 -1.5508 3.4851
C 0.7537 -0.0016 -2.2828
C 0.9935 -1.2441 0.0844
C 1.1009 -1.8848 1.3952
H -2.4641 0.8942 -2.3563
H -1.4710 -0.2019 3.0860
H 1.6588 0.5715 -2.4873
H 2.1557 -2.0673 1.6107
H 0.6652 2.5143 -1.5505
C 0.9039 -0.6956 -0.9882
H 0.7589 0.9233 3.4677
H -1.7148 -0.5903 -2.9540